Computed electron affinities of radicals (gas phase, 298.15 K, from a machine-learned potential, ±3 kJ/mol)

radical	anion	electron affinity (kJ/mol)
Cc1ccccc1Cc1ncnn1C(=O)[N]C1CCCOC1	Cc1ccccc1Cc1ncnn1C(=O)[N-]C1CCCOC1	348
Cc1ccccc1[N]N	Cc1ccccc1[N-]N	115
Cc1ccccc1N[NH]	Cc1ccccc1N[NH-]	56
Cc1ccccc1[N]c1ccccc1S	Cc1ccccc1[N-]c1ccccc1S	222
Cc1ccccc1Nc1ccccc1[S]	Cc1ccccc1Nc1ccccc1[S-]	246